Enthalpies of isomers (computed, isolated molecules, 298.15 K)

C15H23NO2S (±1.2 kJ/mol):

| isomer | enthalpy above the lowest of these (kJ/mol) |
| --- | --- |
| C=Cc1onc(O[C@@H]2CCCCS[C@@H]2CC)c1CC | 0.4 |
| C=Cc1onc(O[C@@H]2CCCCS[C@H]2CC)c1CC | 0.0 |

C10H11ClO (±2 kJ/mol):

| isomer | enthalpy above the lowest of these (kJ/mol) |
| --- | --- |
| C[C@@H](O)/C=C/c1ccc(Cl)cc1 | 0.0 |
| Cc1ccc(CO/C=C\Cl)cc1 | 54.5 |
| ClCCO/C=C/c1ccccc1 | 42.2 |

C13H16N2 (±3 kJ/mol):

| isomer | enthalpy above the lowest of these (kJ/mol) |
| --- | --- |
| CC(C)(C)c1ccc2ccc(N)nc2c1 | 0.0 |
| C=Cc1ccc2nc(C(C)(C)C)[nH]c2c1 | 56.3 |
| C=Cc1nc2ccc(C(C)(C)C)cc2[nH]1 | 64.2 |
| CCc1ccc2ccc(N(C)C)cc2n1 | 83.0 |
| CN(C)c1c[nH]c2cc(C3CC3)ccc12 | 197.9 |
| CC(C)c1nc2ccc(C3CC3)cc2[nH]1 | 98.4 |
| CCc1ccc2ccc(N(C)C)nc2c1 | 61.9 |
| CC(C)c1ccc2nc(C3CC3)[nH]c2c1 | 95.5 |
| CC(C)c1ccc2ccc(CN)nc2c1 | 43.1 |
| CC(C)c1ccc2ccc(CN)cc2n1 | 43.6 |
| CN(C)c1ccc2c(C3CC3)c[nH]c2c1 | 192.8 |
| CC(C)(C)c1ccc2ccc(N)cc2n1 | 14.9 |

C9H18N2 (±0.9 kJ/mol):

| isomer | enthalpy above the lowest of these (kJ/mol) |
| --- | --- |
| NC[C@@H]1C[C@H]2CCC[C@@H]2CN1 | 13.4 |
| NC[C@@H]1C[C@H]2CCC[C@H]2CN1 | 7.6 |
| NC[C@@H]1C[C@@H]2CCC[C@H]2CN1 | 6.9 |
| NC[C@@H]1C[C@@H]2CCC[C@@H]2CN1 | 0.0 |

C6H8 (±0.7 kJ/mol):

| isomer | enthalpy above the lowest of these (kJ/mol) |
| --- | --- |
| CC#C/C=C\C | 0.0 |
| CC#C/C=C/C | 1.9 |

C7H7N3O2S (±1 kJ/mol):

| isomer | enthalpy above the lowest of these (kJ/mol) |
| --- | --- |
| C#C/C=C(\OC)Sc1[nH]nnc1O | 4.2 |
| C#C/C=C(/OC)Sc1[nH]nnc1O | 0.0 |

C8H12F3NO2 (±1 kJ/mol):

| isomer | enthalpy above the lowest of these (kJ/mol) |
| --- | --- |
| CN(C)[C@@H]1CC[C@H](OC(F)(F)F)C1=O | 3.4 |
| CN(C)[C@@H]1CC[C@@H](OC(F)(F)F)C1=O | 0.0 |

C3H12OSi2 (±1.2 kJ/mol):

| isomer | enthalpy above the lowest of these (kJ/mol) |
| --- | --- |
| CCCO[SiH2][SiH3] | 14.5 |
| CC[SiH2]OC[SiH3] | 0.0 |
| OCC[SiH2]C[SiH3] | 57.1 |